**Heats of reaction, computed (gas phase, 298.15 K, machine-learned potential, ±0.8 kcal/mol)**

reaction	ΔH (kcal/mol)
CNc1ccncc1C(=O)NC1(S(N)(=O)=O)CCNO1 + O[N+](=O)[O-] -> CNc1cc([N+](=O)[O-])ncc1C(=O)NC1(S(N)(=O)=O)CCNO1 + O	-27.6
CNc1ccncc1C(=O)NC1(S(N)(=O)=O)CCNO1 + ClCl -> CNc1ccnc(Cl)c1C(=O)NC1(S(N)(=O)=O)CCNO1 + Cl	-29.1
COC(=O)CNC(=O)OCC(C)C + ClCl -> COC(=O)CNC(=O)OCC(C)CCl + Cl	-27.7
COC(=O)CNC(=O)OCC(C)C + C -> CCC + CCOC(=O)NCC(=O)OC	4.5
C=Cc1cccc(C(=O)CC)c1 + C -> C=Cc1cccc(C(C)=O)c1 + CC	2.8
C=Cc1cccc(C(=O)CC)c1 + ClCl -> C=Cc1cccc(C(=O)C(C)Cl)c1 + Cl	-27.6